Isomers, computed (gas phase, 298.15 K)

C5H9FOS (±0.8 kJ/mol)

{"isomer": "CS/C=C(/O)CCF", "enthalpy_above_the_lowest_of_these_kj_per_mol": 16}
{"isomer": "CS/C=C(\\O)CCF", "enthalpy_above_the_lowest_of_these_kj_per_mol": 0}

C15H29N2OPSSi (±1.3 kJ/mol)

{"isomer": "CC(C)[C@@]1([P@@](C)C[Si](C)(C)C)CCSc2c1n[nH]c2CO", "enthalpy_above_the_lowest_of_these_kj_per_mol": 2}
{"isomer": "CC(C)[C@@]1([P@](C)C[Si](C)(C)C)CCSc2c1n[nH]c2CO", "enthalpy_above_the_lowest_of_these_kj_per_mol": 0}

C12H16F5NO4S (±1.4 kJ/mol)

{"isomer": "O[C@@H]1CO[C@@H]2[C@@H](OC(F)(F)F)SOC[C@H]3CCN[C@@]32[C@H]1C(F)F", "enthalpy_above_the_lowest_of_these_kj_per_mol": 44}
{"isomer": "O[C@@H]1CO[C@@H]2[C@@H](OC(F)(F)F)SOC[C@@H]3CCN[C@]32[C@H]1C(F)F", "enthalpy_above_the_lowest_of_these_kj_per_mol": 0}
{"isomer": "O[C@@H]1CO[C@@H]2[C@H](OC(F)(F)F)SOC[C@H]3CCN[C@]32[C@H]1C(F)F", "enthalpy_above_the_lowest_of_these_kj_per_mol": 25}
{"isomer": "O[C@@H]1CO[C@@H]2[C@H](OC(F)(F)F)SOC[C@@H]3CCN[C@]32[C@@H]1C(F)F", "enthalpy_above_the_lowest_of_these_kj_per_mol": 32}

C12H17OP (±1 kJ/mol)

{"isomer": "COc1ccc([C@@H]2C[C@@H]2P(C)C)cc1", "enthalpy_above_the_lowest_of_these_kj_per_mol": 6}
{"isomer": "COc1ccc([C@@H]2C[C@H]2P(C)C)cc1", "enthalpy_above_the_lowest_of_these_kj_per_mol": 0}

C8H15NO (±0.8 kJ/mol)

{"isomer": "COC/C(=C\\CN)C1CC1", "enthalpy_above_the_lowest_of_these_kj_per_mol": 0}
{"isomer": "COC/C(=C/CN)C1CC1", "enthalpy_above_the_lowest_of_these_kj_per_mol": 1}

C9H12N4O (±1 kJ/mol)

{"isomer": "N[C@@H]1CCc2nnc(/C=N/O)cc2C1", "enthalpy_above_the_lowest_of_these_kj_per_mol": 0}
{"isomer": "N[C@@H]1CCc2nnc(/C=N\\O)cc2C1", "enthalpy_above_the_lowest_of_these_kj_per_mol": 6}

C16H14N4O2S (±4 kJ/mol)

{"isomer": "NC(=O)[C@@H](Sc1cccc2nnccc12)c1cccc(NO)c1", "enthalpy_above_the_lowest_of_these_kj_per_mol": 81}
{"isomer": "O=C(C/C=C/c1cccc(OCn2ccnc2)c1)c1nncs1", "enthalpy_above_the_lowest_of_these_kj_per_mol": 76}
{"isomer": "O=C(O[C@@H](CCc1ccccc1)c1cnncn1)c1cscn1", "enthalpy_above_the_lowest_of_these_kj_per_mol": 0}

C10H14F3N3O2S (±3 kJ/mol)

{"isomer": "FC(F)(F)[C@@H]1COCC[C@H](SCc2nnc[nH]2)OC1", "enthalpy_above_the_lowest_of_these_kj_per_mol": 72}
{"isomer": "CNc1c(OC(F)(F)F)c[nH]c1C(=O)[C@@H](N)CSC", "enthalpy_above_the_lowest_of_these_kj_per_mol": 0}
{"isomer": "C#CC[C@@]1(S(N)(=O)=O)CNN(C(F)(F)F)[C@]1(C)C=C", "enthalpy_above_the_lowest_of_these_kj_per_mol": 290}